Deprotonation enthalpies, calculated (isolated molecules, 298.15 K, ±0.6 kcal/mol)

**N#Cc1ccc(C(O)C=CC(=O)CF)cc1**

ion formed,atom,deprotonation enthalpy (kcal/mol)
N#Cc1ccc(C(O)C=CC(=O)[CH-]F)cc1,C,336.9
N#Cc1ccc(C([O-])C=CC(=O)CF)cc1,O,344.7

**N#Cc1ccc(C(O)C=CC(=O)S)cc1**

ion formed,atom,deprotonation enthalpy (kcal/mol)
N#Cc1ccc(C(O)C=CC(=O)[S-])cc1,S,318.4
N#Cc1ccc(C([O-])C=CC(=O)S)cc1,O,344.6

**N#Cc1ccc(C(O)C=CC=O)cc1**

ion formed,atom,deprotonation enthalpy (kcal/mol)
N#Cc1ccc(C([O-])C=CC=O)cc1,O,344.6